## Conformers (computed, isolated molecules, atoms numbered as in the SMILES, hydrogens last, ±0.004 eV)

### C[Si](C)(C)c1ccnc(CN[C@@H]2CCC[C@@H]3CCO[C@H]32)c1

| conformer | shape | energy above the lowest (eV) |
| --- | --- | --- |
| 1 | C1-Si2-C5-C6 -163°; N8-C9-C10-N11 69°; C9-C10-N11-C12 57°; C10-N11-C12-C13 -168°; N11 on C12 equatorial; C17 on C16 equatorial; O19 on C20 equatorial | 0.000 |
| 2 | C1-Si2-C5-C6 64°; N8-C9-C10-N11 62°; C9-C10-N11-C12 56°; C10-N11-C12-C13 -167°; N11 on C12 equatorial; C17 on C16 equatorial; O19 on C20 equatorial | 0.003 |
| 3 | C1-Si2-C5-C6 177°; N8-C9-C10-N11 66°; C9-C10-N11-C12 57°; C10-N11-C12-C13 -167°; N11 on C12 equatorial; C17 on C16 equatorial; O19 on C20 equatorial | 0.003 |
| 4 | C1-Si2-C5-C6 6°; N8-C9-C10-N11 -62°; C9-C10-N11-C12 -53°; C10-N11-C12-C13 -67°; N11 on C12 equatorial; C17 on C16 equatorial; O19 on C20 equatorial | 0.047 |
| 5 | C1-Si2-C5-C6 -4°; N8-C9-C10-N11 107°; C9-C10-N11-C12 -51°; C10-N11-C12-C13 -69°; N11 on C12 equatorial; C17 on C16 equatorial; O19 on C20 equatorial | 0.051 |

### C[Si](C)(C)c1ccnc(CN[C@@H]2CCC[C@H]3CCO[C@H]32)c1

| conformer | shape | energy above the lowest (eV) |
| --- | --- | --- |
| 1 | C1-Si2-C5-C6 106°; N8-C9-C10-N11 48°; C9-C10-N11-C12 56°; C10-N11-C12-C13 -171°; N11 on C12 equatorial; C17 on C16 axial; O19 on C20 equatorial | 0.000 |
| 2 | C1-Si2-C5-C6 167°; N8-C9-C10-N11 46°; C9-C10-N11-C12 66°; C10-N11-C12-C13 -149°; N11 on C12 axial; C17 on C16 equatorial; O19 on C20 axial | 0.058 |
| 3 | C1-Si2-C5-C6 88°; N8-C9-C10-N11 37°; C9-C10-N11-C12 -158°; C10-N11-C12-C13 -67°; N11 on C12 axial; C17 on C16 equatorial; O19 on C20 axial; hydrogen bond N11-H···N8 2.22 Å | 0.073 |
| 4 | C1-Si2-C5-C6 -173°; N8-C9-C10-N11 46°; C9-C10-N11-C12 -161°; C10-N11-C12-C13 -158°; N11 on C12 axial; C17 on C16 equatorial; O19 on C20 axial | 0.112 |
| 5 | C1-Si2-C5-C6 85°; N8-C9-C10-N11 131°; C9-C10-N11-C12 -49°; C10-N11-C12-C13 -59°; N11 on C12 axial; C17 on C16 equatorial; O19 on C20 axial | 0.113 |

### C[Si](C)(C)c1ccnc(N(O)CN)n1

| conformer | shape | energy above the lowest (eV) |
| --- | --- | --- |
| 1 | C1-Si2-C5-C6 -120°; N8-C9-N10-O11 -18°; C9-N10-O11-H26 17°; C9-N10-C12-N13 62°; N10-C12-N13-H29 -65°; hydrogen bond O11-H···N8 1.91 Å | 0.000 |
| 2 | C1-Si2-C5-C6 174°; N8-C9-N10-O11 165°; C9-N10-O11-H26 14°; C9-N10-C12-N13 64°; N10-C12-N13-H29 55°; hydrogen bond O11-H···N14 1.88 Å | 0.032 |
| 3 | C1-Si2-C5-C6 8°; N8-C9-N10-O11 -14°; C9-N10-O11-H26 11°; C9-N10-C12-N13 -162°; N10-C12-N13-H29 -59°; hydrogen bond O11-H···N8 1.87 Å | 0.053 |
| 4 | C1-Si2-C5-C6 121°; N8-C9-N10-O11 -164°; C9-N10-O11-H26 -13°; C9-N10-C12-N13 82°; N10-C12-N13-H29 -62°; hydrogen bond O11-H···N14 1.90 Å | 0.078 |
| 5 | C1-Si2-C5-C6 122°; N8-C9-N10-O11 -18°; C9-N10-O11-H26 16°; C9-N10-C12-N13 -82°; N10-C12-N13-H29 -58°; hydrogen bond O11-H···N8 1.91 Å | 0.078 |

### C[Si](C)(C)c1ccnc(S)n1

| conformer | shape | energy above the lowest (eV) |
| --- | --- | --- |
| 1 | C1-Si2-C5-C6 0°; N8-C9-S10-H23 0° | 0.000 |
| 2 | C1-Si2-C5-C6 180°; N8-C9-S10-H23 -180° | 0.043 |